## Calculated conformers of O=[N+]([O-])/C=C\C=C/C(F)(F)F (gas phase, atoms numbered as in the SMILES, hydrogens last, machine-learned potential, ±0.4 kJ/mol)

conformer: shape | ΔE (kJ/mol)
1: O1-N2-C4-C5 1°; C4-C5-C6-C7 -178°; C6-C7-C8-F9 57° | 0.00
2: O1-N2-C4-C5 -169°; C4-C5-C6-C7 74°; C6-C7-C8-F9 121° | 22.50

15
O=[N+]([O-])/C=C\C=C/C(F)(F)F conformer 1, 0.00 kJ/mol
O -0.1218 2.8427 -0.8769
N -0.0710 2.8812 0.3455
O -0.0693 3.9073 1.0132
C -0.0087 1.6473 1.1090
C 0.0228 0.4078 0.6038
C 0.0125 -0.0150 -0.7864
C 0.0178 -1.2993 -1.1681
C 0.0274 -2.4686 -0.2306
F -1.0137 -2.4568 0.6139
F 1.1339 -2.5046 0.5262
F -0.0262 -3.6139 -0.9113
H 0.0099 1.8533 2.1654
H 0.0663 -0.3680 1.3565
H 0.0025 0.7491 -1.5452
H 0.0175 -1.5624 -2.2150

15
O=[N+]([O-])/C=C\C=C/C(F)(F)F conformer 2, 22.50 kJ/mol
O -1.6155 2.7181 0.8355
N -1.3589 1.5306 0.6826
O -1.9159 0.7824 -0.1053
C -0.3042 1.0084 1.5364
C 0.2630 -0.1845 1.3854
C -0.0236 -1.2672 0.4289
C 0.2543 -1.3433 -0.8700
C 0.8754 -0.2867 -1.7213
F 2.0125 -0.7405 -2.2692
F 1.1770 0.8317 -1.0597
F 0.0642 0.0474 -2.7286
H -0.0188 1.7200 2.2919
H 1.0223 -0.4186 2.1239
H -0.4526 -2.1522 0.8859
H 0.0208 -2.2456 -1.4163